Conformers (computed, isolated molecules, atoms numbered as in the SMILES, hydrogens last, ±0.004 eV)

C#C[C@@H]1C(=O)N[C@H]1S

conformer	shape	relative energy (eV)
1	N6-C7-S8-H13 54°	0.000
2	N6-C7-S8-H13 -85°	0.036
3	N6-C7-S8-H13 -166°	0.039

13
C#C[C@@H]1C(=O)N[C@H]1S conformer 1, 0.000 eV
C 2.664 -0.714 0.836
C 1.661 -0.191 0.424
C 0.437 0.416 -0.054
C -0.634 0.754 1.021
O -0.678 1.449 1.994
N -1.538 -0.072 0.410
C -0.647 -0.541 -0.638
S -1.191 -0.306 -2.337
H 3.553 -1.165 1.201
H 0.636 1.264 -0.708
H -2.489 -0.313 0.636
H -0.377 -1.593 -0.555
H -1.397 1.013 -2.230

13
C#C[C@@H]1C(=O)N[C@H]1S conformer 2, 0.036 eV
C -2.861 -0.157 0.426
C -1.720 0.209 0.306
C -0.343 0.626 0.147
C 0.205 0.731 -1.305
O -0.055 1.389 -2.269
N 1.136 -0.238 -1.045
C 0.754 -0.462 0.341
S 1.947 -0.009 1.619
H -3.871 -0.468 0.527
H -0.130 1.536 0.708
H 1.933 -0.550 -1.575
H 0.363 -1.456 0.533
H 2.642 -1.151 1.588

13
C#C[C@@H]1C(=O)N[C@H]1S conformer 3, 0.039 eV
C 0.564 2.726 -0.302
C 0.336 1.625 0.132
C 0.059 0.290 0.616
C 1.255 -0.702 0.628
O 2.328 -0.746 1.151
N 0.592 -1.542 -0.229
C -0.578 -0.703 -0.407
S -2.096 -1.562 0.078
H 0.774 3.699 -0.671
H -0.472 0.298 1.565
H 0.864 -2.407 -0.666
H -0.689 -0.286 -1.405
H -2.936 -0.691 -0.492

COc1ccc([C@@H]2C(=O)OC[C@@H]2C)cc1

conformer	shape	relative energy (eV)
1	C1-O2-C3-C4 -1°; C5-C6-C7-C8 24°	0.000
2	C1-O2-C3-C4 0°; C5-C6-C7-C8 31°	0.007
3	C1-O2-C3-C4 1°; C5-C6-C7-C8 -148°	0.013

CC(=O)CCOC(=N)CC=O

conformer	shape	relative energy (eV)
1	C1-C2-C4-C5 168°; C2-C4-C5-O6 -66°; C4-C5-O6-C7 170°; C5-O6-C7-N8 9°; O6-C7-C9-C10 71°	0.000
2	C1-C2-C4-C5 -162°; C2-C4-C5-O6 69°; C4-C5-O6-C7 81°; C5-O6-C7-N8 -2°; O6-C7-C9-C10 -66°	0.020
3	C1-C2-C4-C5 119°; C2-C4-C5-O6 -63°; C4-C5-O6-C7 179°; C5-O6-C7-N8 3°; O6-C7-C9-C10 -179°; hydrogen bond N8-H···O11 2.08 Å	0.031
4	C1-C2-C4-C5 84°; C2-C4-C5-O6 62°; C4-C5-O6-C7 -94°; C5-O6-C7-N8 -5°; O6-C7-C9-C10 59°	0.033
5	C1-C2-C4-C5 -179°; C2-C4-C5-O6 -179°; C4-C5-O6-C7 -179°; C5-O6-C7-N8 1°; O6-C7-C9-C10 68°	0.041

O=C(CCO)OC(=O)Cc1ccco1

conformer	shape	relative energy (eV)
1	O1-C2-C3-C4 7°; C2-C3-C4-O5 -64°; C3-C4-O5-H19 68°; O1-C2-O6-C7 -117°; C2-O6-C7-O8 9°; hydrogen bond O5-H···O1 2.23 Å	0.000
2	O1-C2-C3-C4 -5°; C2-C3-C4-O5 64°; C3-C4-O5-H19 -67°; O1-C2-O6-C7 -21°; C2-O6-C7-O8 -34°; hydrogen bond O5-H···O1 2.21 Å	0.011
3	O1-C2-C3-C4 5°; C2-C3-C4-O5 -64°; C3-C4-O5-H19 67°; O1-C2-O6-C7 20°; C2-O6-C7-O8 40°; hydrogen bond O5-H···O1 2.22 Å	0.015
4	O1-C2-C3-C4 -8°; C2-C3-C4-O5 -61°; C3-C4-O5-H19 72°; O1-C2-O6-C7 -148°; C2-O6-C7-O8 23°; hydrogen bond O5-H···O1 2.28 Å	0.027
5	O1-C2-C3-C4 -15°; C2-C3-C4-O5 67°; C3-C4-O5-H19 -65°; O1-C2-O6-C7 -143°; C2-O6-C7-O8 19°; hydrogen bond O5-H···O1 2.19 Å	0.037